Enthalpies of homolysis (calculated, gas phase, 298.15 K, some bonds left out, machine-learned potential, ±0.5 kcal/mol):

COC(=O)C(C)N=O

bond	radicals formed	enthalpy of homolysis (kcal/mol)
C-H	[CH2]OC(=O)C(C)N=O + hydrogen atom ([H])	99.9
C-O	methoxy radical (C[O]) + CC([C]=O)N=O	97.4
C-O	methyl radical ([CH3]) + CC(N=O)C([O])=O	89.6
C-H	COC(=O)[C](C)N=O + hydrogen atom ([H])	65.4
C-C	CO[C]=O + C[CH]N=O	59.3
C-C	COC(=O)[CH]N=O + methyl radical ([CH3])	58.3
C-N	C[CH]C(=O)OC + [N]=O	30.4

O=[N+]([O-])C1CCOC1

bond	radicals formed	enthalpy of homolysis (kcal/mol)
C-H	O=[N+]([O-])C1[CH]COC1 + hydrogen atom ([H])	99.1
C-H	O=[N+]([O-])C1C[CH]OC1 + hydrogen atom ([H])	94.9
C-H	O=[N+]([O-])[C]1CCOC1 + hydrogen atom ([H])	94.8
C-H	O=[N+]([O-])C1[CH]OCC1 + hydrogen atom ([H])	92.0
C-N	O=[N+][O-] + [CH]1CCOC1	60.2

OCCc1ccc(S)o1

bond	radicals formed	enthalpy of homolysis (kcal/mol)
C-H	OCCc1c[c]c(S)o1 + hydrogen atom ([H])	120.3
C-H	OCCc1[c]cc(S)o1 + hydrogen atom ([H])	119.9
C-C	[CH2]CO + Sc1cc[c]o1	113.1
O-H	[O]CCc1ccc(S)o1 + hydrogen atom ([H])	106.1
C-O	hydroxyl radical ([OH]) + [CH2]Cc1ccc(S)o1	95.8
C-H	O[CH]Cc1ccc(S)o1 + hydrogen atom ([H])	95.3
C-S	OCCc1cc[c]o1 + sulfanyl radical ([SH])	94.9
C-H	OC[CH]c1ccc(S)o1 + hydrogen atom ([H])	86.9
C-C	[CH2]O + [CH2]c1ccc(S)o1	72.1
S-H	OCCc1ccc([S])o1 + hydrogen atom ([H])	72.0

O=CC1CCNC(=O)C1

bond	radicals formed	enthalpy of homolysis (kcal/mol)
N-H	O=CC1CC[N]C(=O)C1 + hydrogen atom ([H])	108.1
C-H	O=CC1[CH]CNC(=O)C1 + hydrogen atom ([H])	99.9
C-H	O=CC1[CH]C(=O)NCC1 + hydrogen atom ([H])	94.2
C-H	O=CC1C[CH]NC(=O)C1 + hydrogen atom ([H])	91.1
C-H	O=[C]C1CCNC(=O)C1 + hydrogen atom ([H])	89.7
C-H	O=C[C]1CCNC(=O)C1 + hydrogen atom ([H])	86.8
C-C	formyl radical ([CH]=O) + O=C1C[CH]CCN1	81.7

C=CC(C=O)CN

bond	radicals formed	enthalpy of homolysis (kcal/mol)
C-H	[CH]=CC(C=O)CN + hydrogen atom ([H])	110.8
C-H	C=[C]C(C=O)CN + hydrogen atom ([H])	108.6
N-H	C=CC(C=O)C[NH] + hydrogen atom ([H])	101.2
C-H	C=CC([CH]N)C=O + hydrogen atom ([H])	92.2
C-C	vinyl radical ([CH]=C) + NC[CH]C=O	91.6
C-H	C=CC([C]=O)CN + hydrogen atom ([H])	90.0
C-N	[CH2]C(C=C)C=O + amino radical ([NH2])	87.0
C-H	C=C[C](C=O)CN + hydrogen atom ([H])	80.6
C-C	C=C[CH]CN + formyl radical ([CH]=O)	69.9
C-C	C=C[CH]C=O + [CH2]N	63.0

C#CCCC(C=C)=NC

bond	radicals formed	enthalpy of homolysis (kcal/mol)
C-H	[C]#CCCC(C=C)=NC + hydrogen atom ([H])	133.0
C-C	[C]#C + [CH2]CC(C=C)=NC	125.4
C-H	[CH]=CC(CCC#C)=NC + hydrogen atom ([H])	110.9
C-H	C#CCCC([C]=C)=NC + hydrogen atom ([H])	102.7
C-C	C#CCC[C]=NC + vinyl radical ([CH]=C)	98.6
C-H	C#CC[CH]C(C=C)=NC + hydrogen atom ([H])	90.2
C-H	C#C[CH]CC(C=C)=NC + hydrogen atom ([H])	89.3
C-C	C#CC[CH2] + C=C[C]=NC	86.0
C-H	C#CCCC(C=C)=N[CH2] + hydrogen atom ([H])	82.2
C-N	C#CCCC(=[N])C=C + methyl radical ([CH3])	72.9
C-C	C#C[CH2] + [CH2]C(C=C)=NC	69.1

CC(CC#N)CC=O

bond	radicals formed	enthalpy of homolysis (kcal/mol)
C-C	[CH2]C(C)CC=O + [C]#N	122.6
C-H	[CH2]C(CC#N)CC=O + hydrogen atom ([H])	102.6
C-H	C[C](CC#N)CC=O + hydrogen atom ([H])	98.9
C-H	CC([CH]C#N)CC=O + hydrogen atom ([H])	94.1
C-H	CC([CH]C=O)CC#N + hydrogen atom ([H])	92.3
C-C	methyl radical ([CH3]) + N#CC[CH]CC=O	90.6
C-H	CC(C[C]=O)CC#N + hydrogen atom ([H])	90.0
C-C	[CH2]C(C)CC#N + formyl radical ([CH]=O)	84.8
C-C	C[CH]CC#N + [CH2]C=O	83.7
C-C	C[CH]CC=O + [CH2]C#N	83.3